**Computed electron affinities of radicals (gas phase, 298.15 K, machine-learned potential, ±2 kJ/mol)**

| radical | anion | electron affinity (kJ/mol) |
| --- | --- | --- |
| CC(=O)NC[C](O)C#N | CC(=O)NC[C-](O)C#N | 127.4 |
| CC(=O)c1cccc(OCC[NH])c1 | CC(=O)c1cccc(OCC[NH-])c1 | 143.6 |
| CP(C)c1ccccc1C[NH] | CP(C)c1ccccc1C[NH-] | 144.7 |
| COC[C](S)C(=O)NCS | COC[C-](S)C(=O)NCS | 193.2 |
| C#CCC1C=CC([CH]C(C)=O)C=C1 | C#CCC1C=CC([CH-]C(C)=O)C=C1 | 196.7 |
| C#CCC1C=CC(CC([CH2])=O)C=C1 | C#CCC1C=CC(CC([CH2-])=O)C=C1 | 202.2 |
| [CH2]C(=O)c1cccc(OCCN)c1 | [CH2-]C(=O)c1cccc(OCCN)c1 | 208.1 |
| [CH2]C(=O)NCC(O)C#N | [CH2-]C(=O)NCC(O)C#N | 236.1 |
| [S]C1CCCC1Br | [S-]C1CCCC1Br | 247.8 |
| COCC(S)C(=O)NC[S] | COCC(S)C(=O)NC[S-] | 248.5 |
| CP(C)C1=CC=C(F)[N]1 | CP(C)c1ccc(F)[n-]1 | 250.3 |
| COCC([S])C(=O)NCS | COCC([S-])C(=O)NCS | 265.6 |
| [C]#CCC1C=CC(CC(C)=O)C=C1 | [C-]#CCC1C=CC(CC(C)=O)C=C1 | 317.3 |
| COCC(S)C(=O)[N]CS | COCC(S)C(=O)[N-]CS | 321.8 |
| CC(=O)NCC([O])C#N | CC(=O)NCC([O-])C#N | 324.3 |
| CC(=O)[N]CC(O)C#N | CC(=O)[N-]CC(O)C#N | 352.2 |
| [O]P(=O)(O)OC(CO)c1ccc([N+](=O)[O-])cc1 | O=[N+]([O-])c1ccc(C(CO)OP(=O)([O-])O)cc1 | 488.8 |